**Calculated vibrations (gas phase, harmonic)**

**CCN1C[C@H](C#N)[C@](O)(S)[C@H]1C(C)=O, C9H14N2O2S**

Vibrational wavenumbers, cm⁻¹: 32, 45, 75, 109, 115, 146, 147, 160, 208, 229, 235, 268, 292, 336, 347, 375, 382, 399, 434, 476, 501, 507, 558, 574, 599, 623, 745, 794, 815, 892, 908, 926, 992, 1000, 1028, 1037, 1058, 1085, 1092, 1110, 1137, 1178, 1201, 1230, 1238, 1271, 1295, 1301, 1322, 1336, 1356, 1368, 1397, 1401, 1409, 1429, 1457, 1473, 1500, 1506, 1517, 1526, 1765, 2298, 2686, 2950, 2975, 2982, 3048, 3051, 3060, 3076, 3117, 3122, 3128, 3130, 3169, 3773
Zero-point energy: 141.3 kcal/mol
Entropy at 298.15 K (vibrations below 60 cm^-1 counted as 60): 513.1 J/(mol K)
Rotational constants (GHz): 0.748, 0.550, 0.405

**CCN1C[C@H](C#N)[C@](O)(S)[C@@H]1C(C)=O, C9H14N2O2S**

Vibrational wavenumbers, cm⁻¹: 53, 73, 86, 94, 109, 125, 152, 163, 176, 221, 233, 244, 270, 282, 328, 366, 389, 393, 453, 486, 491, 518, 565, 600, 603, 620, 666, 807, 818, 876, 887, 931, 989, 993, 1027, 1040, 1075, 1087, 1094, 1106, 1144, 1173, 1190, 1232, 1262, 1273, 1282, 1318, 1324, 1333, 1372, 1381, 1400, 1402, 1418, 1427, 1459, 1472, 1499, 1502, 1515, 1525, 1753, 2298, 2702, 2942, 2957, 3046, 3049, 3050, 3064, 3069, 3102, 3120, 3124, 3130, 3170, 3729
Zero-point energy: 141.1 kcal/mol
Entropy at 298.15 K (vibrations below 60 cm^-1 counted as 60): 516.8 J/(mol K)
Rotational constants (GHz): 0.767, 0.579, 0.408

**CCN1C[C@H](C#N)[C@@](O)(S)[C@H]1C(C)=O, C9H14N2O2S**

Vibrational wavenumbers, cm⁻¹: 31, 72, 76, 106, 110, 133, 153, 169, 181, 225, 255, 260, 302, 318, 344, 349, 370, 402, 411, 470, 494, 511, 534, 571, 603, 673, 730, 811, 829, 860, 912, 953, 983, 997, 1013, 1040, 1059, 1068, 1086, 1113, 1131, 1154, 1196, 1230, 1245, 1275, 1295, 1306, 1322, 1334, 1348, 1365, 1393, 1398, 1405, 1429, 1457, 1475, 1500, 1505, 1517, 1525, 1767, 2297, 2697, 2954, 2976, 3012, 3048, 3052, 3060, 3081, 3117, 3124, 3128, 3130, 3168, 3773
Zero-point energy: 141.2 kcal/mol
Entropy at 298.15 K (vibrations below 60 cm^-1 counted as 60): 514.1 J/(mol K)
Rotational constants (GHz): 0.737, 0.587, 0.387

**N#Cc1ccc(CC(=S)c2ccc(N)cc2)cc1, C15H12N2S**

Vibrational wavenumbers, cm⁻¹: 16, 24, 47, 69, 87, 112, 146, 183, 241, 260, 274, 338, 353, 370, 402, 407, 414, 428, 456, 472, 511, 520, 548, 556, 603, 648, 654, 694, 712, 736, 766, 820, 829, 841, 848, 857, 862, 899, 963, 975, 995, 996, 1022, 1036, 1042, 1082, 1127, 1149, 1161, 1199, 1203, 1212, 1216, 1229, 1292, 1320, 1325, 1330, 1353, 1356, 1368, 1443, 1475, 1486, 1546, 1553, 1611, 1617, 1648, 1658, 1671, 2280, 3052, 3108, 3175, 3177, 3179, 3189, 3204, 3207, 3209, 3218, 3587, 3698
Zero-point energy: 145.7 kcal/mol
Entropy at 298.15 K (vibrations below 60 cm^-1 counted as 60): 530.5 J/(mol K)
Rotational constants (GHz): 0.546, 0.220, 0.176